Bond lengths and angles, computed (isolated molecules, atoms numbered as in the SMILES, hydrogens last)

**CC(=O)[C@@H]1CC[C@@H]2CCN[C@H]2[C@@H]1N[C@@H]1C[C@H]2CSC[C@@H]2N1**

bond: length (Å)
C1-C2: 1.505
C2=O3: 1.214
C2-C4: 1.523
C4-C5: 1.541
C5-C6: 1.533
C6-C7: 1.515
C7-C8: 1.526
C8-C9: 1.556
C9-N10: 1.482
N10-C11: 1.463
C11-C12: 1.511
C12-N13: 1.465
N13-C14: 1.452
C14-C15: 1.555
C15-C16: 1.519
C16-C17: 1.511
C17-S18: 1.844
S18-C19: 1.838
C19-C20: 1.513
C20-N21: 1.453
C12-C4: 1.549
N21-C14: 1.492
C11-C7: 1.522
C20-C16: 1.516

angle: value (degrees)
C1-C2-O3: 121.4
C1-C2-C4: 116.8
O3-C2-C4: 121.8
C2-C4-C5: 112.3
C2-C4-C12: 110.7
C5-C4-C12: 111.5
C4-C5-C6: 114.9
C5-C6-C7: 108.6
C6-C7-C8: 119.9
C6-C7-C11: 110.7
C8-C7-C11: 101.2
C7-C8-C9: 103.4
C8-C9-N10: 107.8
C9-N10-C11: 103.9

**CC(=O)[C@@H]1CC[C@H]2CN[C@@H](/C=N/O)C[C@H](C#Cc3cccnc3)[C@@H]21**

bond: length (Å)
C1-C2: 1.506
C2=O3: 1.215
C2-C4: 1.520
C4-C5: 1.532
C5-C6: 1.522
C6-C7: 1.526
C7-C8: 1.520
C8-N9: 1.457
N9-C10: 1.454
C10-C11: 1.499
C11=N12: 1.270
N12-O13: 1.401
C10-C14: 1.534
C14-C15: 1.538
C15-C16: 1.466
C16#C17: 1.211
C17-C18: 1.428
C18:C19: 1.396
C19:C20: 1.385
C20:C21: 1.390
C21:N22: 1.336
N22:C23: 1.331
C15-C24: 1.540
C24-C4: 1.569
C24-C7: 1.543
C23:C18: 1.401

angle: value (degrees)
C1-C2-O3: 121.0
C1-C2-C4: 118.9
O3-C2-C4: 120.0
C2-C4-C5: 117.0
C2-C4-C24: 116.0
C5-C4-C24: 105.6
C4-C5-C6: 102.7
C5-C6-C7: 102.4
C6-C7-C8: 114.1
C6-C7-C24: 105.4
C8-C7-C24: 114.6
C7-C8-N9: 112.0
C8-N9-C10: 115.8
N9-C10-C11: 111.3